Conformers of CCC/N=C\O (calculated, isolated molecules, atoms numbered as in the SMILES, hydrogens last, machine-learned potential, ±0.4 kJ/mol)

conformer: shape, ΔE (kJ/mol)
1: C1-C2-C3-N4 64°; C2-C3-N4-C5 -178°; N4-C5-O6-H15 0°, 0.00
2: C1-C2-C3-N4 180°; C2-C3-N4-C5 180°; N4-C5-O6-H15 0°, 0.89
3: C1-C2-C3-N4 68°; C2-C3-N4-C5 -102°; N4-C5-O6-H15 3°, 2.18
4: C1-C2-C3-N4 -177°; C2-C3-N4-C5 -87°; N4-C5-O6-H15 0°, 3.44
5: C1-C2-C3-N4 64°; C2-C3-N4-C5 -178°; N4-C5-O6-H15 -179°, 3.54